Calculated tautomeric equilibria (gas phase, 298.15 K, ±0.4 kcal/mol)

tautomer A	tautomer B	ΔH (A to B) (kcal/mol)	ΔG (A to B) (kcal/mol)	B at equilibrium (%)
CC(C)(C)CC(N)=S	CC(C)(C)CC(=N)S	8.8	8.8	<1
CC(C)(C)CC(N)=S	CC(C)(C)C=C(N)S	16.0	15.6	<1
CC(C)=S	C=C(C)S	2.9	2.7	<1
CC(C)C(=S)CC(=O)O	CC(C)C(=S)C=C(O)O	2.1	3.4	<1
CC(C)C(=S)CC(=O)O	CC(C)=C(S)C=C(O)O	18.5	18.2	<1
CC(C)C(=S)CC(=O)O	CC(C)C(S)=CC(=O)O	-5.0	-4.4	>99
CC(C)C(=S)CC(=O)O	CC(C)=C(S)CC(=O)O	-0.5	-1.6	93
CC(C)C(=S)CCCl	CC(C)=C(S)CCCl	-0.8	-2.0	97
CC(C)C(=S)CCCl	CC(C)C(S)=CCCl	0.9	0.6	28